## Reaction enthalpies from bond strengths, computed (isolated molecules, 298.15 K, bond dissociation enthalpies in kJ/mol, ±2 kJ/mol)

C=Cc1cc(Br)no1 + methane (C) -> propene (C=CC) + Brc1ccon1; broken C-C in C=Cc1cc(Br)no1 521.6, C-H in methane (C) 438.0; formed C-C in propene (C=CC) 423.0, C-H in Brc1ccon1 496.5; ΔH 959.6 - 919.5 = 40.1 kJ/mol